Reaction thermochemistry (calculated, isolated molecules, 298.15 K, ±2 kJ/mol)

{"reaction": "CCC(O)CN(C)C → CCC=CN(C)C + water, O", "type": "loss of water", "reaction_enthalpy_kj_per_mol": 37.8, "delta_g_kj_per_mol": -11.3}